Calculated positions (pm) and forces (nN, ±0.014), one bond to hydrogen stretched or pressed. Atoms in the order of the SMILES, hydrogens last

molecule,bond,relaxed length (pm),length (pm),"force on H, away from its neighbour (nN)",energy above the relaxed shape (zJ)
CSCC(=O)CC1CCC1,C10–H23,109.1,141.9,-6.964,155

# CSCC(=O)CC1CCC1

atom,x (pm),y (pm),z (pm),Fx (nN),Fy (nN),Fz (nN)
C1,59.4,306.9,-125.5,0.002,-0.012,-0.021
S2,202.8,202.3,-94.7,-0.003,0.007,-0.019
C3,184.0,177.4,83.7,-0.012,0.000,-0.015
C4,59.5,95.4,107.6,0.028,-0.052,-0.025
O5,-45.5,149.3,135.4,-0.036,0.009,0.021
C6,71.9,-54.2,89.9,0.008,0.028,0.116
C7,-60.9,-121.5,64.8,0.435,0.042,-0.496
C8,-61.7,-270.7,25.1,-0.052,-0.063,0.065
C9,-177.1,-239.1,-72.5,0.362,0.063,-0.369
C10,-134.0,-90.8,-67.8,3.686,1.005,-3.944
H11,57.9,326.0,-232.6,0.002,-0.006,0.032
H12,-32.7,257.1,-96.1,0.006,-0.015,-0.018
H13,68.9,401.1,-72.0,0.002,0.019,0.007
H14,176.4,273.4,134.3,-0.002,0.007,0.015
H15,273.7,124.6,115.8,0.007,-0.004,0.002
H16,141.3,-74.0,7.9,-0.030,-0.019,-0.030
H17,119.2,-93.1,180.8,-0.006,0.010,0.005
H18,-128.4,-103.9,148.5,-0.110,0.086,-0.028
H19,-79.0,-344.5,103.3,-0.007,0.047,-0.019
H20,29.3,-296.8,-28.9,0.017,0.016,-0.026
H21,-274.0,-253.4,-24.9,-0.047,0.105,0.011
H22,-177.2,-289.2,-169.1,-0.020,-0.004,0.067
H23,-40.9,-60.9,-170.6,-4.556,-1.411,5.075
H24,-211.4,-14.4,-66.1,0.324,0.143,-0.407